**Calculated geometry (gas phase, Å, at the energy minimum)**

25
C10H10ClNO2S
H 2.203 -1.734 -2.660
H 2.333 -2.277 1.580
H -1.692 2.582 2.228
H -2.112 1.835 -0.377
C 0.258 2.299 1.282
S -2.054 -0.163 0.921
H 0.962 0.386 -2.349
C 2.320 -2.128 -0.557
H 1.101 -0.160 1.897
C 0.919 0.250 -0.206
O -3.371 0.198 1.502
C 0.122 1.506 -0.040
N -1.102 2.283 1.468
C 1.946 -1.387 -1.670
H -2.876 -1.795 -0.552
C 1.250 -0.199 -1.485
C -2.361 -0.851 -0.708
H -2.999 -0.167 -1.266
C 1.323 -0.504 0.896
H 0.261 2.166 -0.895
C 2.020 -1.693 0.727
O 1.168 2.754 1.915
Cl 3.185 -3.610 -0.774
C -1.393 1.429 0.337
H -1.411 -1.020 -1.213
SMILES: C[S@](=O)[C@H]1NC(=O)[C@H]1c1ccc(Cl)cc1

25
C10H10ClNO2S
C -0.415 -2.900 -0.747
H 2.660 1.823 -1.767
C 0.721 1.444 -0.707
H 0.983 -1.479 -1.515
C -1.417 2.763 0.152
N 2.112 1.320 -1.088
C -1.365 -2.388 1.417
S 0.320 3.118 -0.141
Cl -2.172 -4.686 0.256
H -1.874 3.679 0.515
H -2.016 -2.660 2.235
H -1.509 1.975 0.899
H -0.700 -0.564 2.315
O 0.395 3.983 -1.341
H -1.873 2.465 -0.791
C 0.987 0.418 0.432
H 0.949 0.880 1.420
C -1.255 -3.221 0.313
C 0.318 -1.723 -0.696
C -0.624 -1.212 1.452
C 0.218 -0.863 0.399
H -0.336 -3.567 -1.591
C 2.439 0.408 -0.114
H 0.003 1.151 -1.474
O 3.452 -0.163 0.167
SMILES: C[S@](=O)[C@H]1NC(=O)[C@@H]1c1ccc(Cl)cc1

25
C10H10ClNO2S
C 0.418 -0.311 0.881
H -1.436 0.028 -2.883
C 0.181 1.163 1.018
H 2.419 -0.104 0.138
Cl 1.068 -4.749 0.418
H 2.778 -2.548 -0.110
C -0.865 0.353 -2.017
S -2.105 0.958 -0.872
C -0.393 -2.583 1.092
C 0.822 -3.047 0.603
H 0.220 1.464 2.066
H -1.532 -0.851 1.613
H -0.274 3.518 -0.939
C 1.634 -0.798 0.405
N -0.114 2.763 -0.292
C -0.585 -1.215 1.235
O 2.190 2.341 -0.013
C -1.040 1.844 0.327
C 1.021 2.150 0.175
C 1.839 -2.166 0.263
O -2.787 2.080 -1.568
H -1.172 -3.283 1.355
H -0.322 -0.485 -1.586
H -0.197 1.164 -2.297
H -1.769 2.312 0.989
SMILES: C[S@](=O)[C@@H]1NC(=O)[C@@H]1c1ccc(Cl)cc1